# Conformers of C=C/C=C(/C(=O)Br)C1CC1, calculated (isolated molecules, atoms numbered as in the SMILES, hydrogens last, ±0.4 kJ/mol)

conformer,shape,ΔE (kJ/mol)
1,C1-C2-C3-C4 -180°; C3-C4-C5-O6 -168°; C3-C4-C8-C9 -52°,0.0
2,C1-C2-C3-C4 -179°; C3-C4-C5-O6 23°; C3-C4-C8-C9 -52°,2.6
3,C1-C2-C3-C4 30°; C3-C4-C5-O6 166°; C3-C4-C8-C9 49°,15.0
4,C1-C2-C3-C4 29°; C3-C4-C5-O6 -25°; C3-C4-C8-C9 50°,16.6
5,C1-C2-C3-C4 26°; C3-C4-C5-O6 -150°; C3-C4-C8-C9 -168°,21.8